Computed deprotonation enthalpies (isolated molecules, 298.15 K, machine-learned potential, ±0.5 kcal/mol)

**N#CC(C=O)CC=O**

ion formed	atom	deprotonation enthalpy (kcal/mol)
N#C[C-](C=O)CC=O	C	325.3
N#CC(C=O)[CH-]C=O	C	342.1

**CC(=O)OCC1CCC1**

ion formed	atom	deprotonation enthalpy (kcal/mol)
[CH2-]C(=O)OCC1CCC1	C	370.6

**C#CC(N)C(=O)NCS(C)(=O)=O**

ion formed	atom	deprotonation enthalpy (kcal/mol)
C#CC(N)C(=O)[N-]CS(C)(=O)=O	N	336.3
C#C[C-](N)C(=O)NCS(C)(=O)=O	C	342.0
C#CC(N)C(=O)N[CH-]S(C)(=O)=O	C	358.2
C#CC(N)C(=O)NCS([CH2-])(=O)=O	C	359.1
[C-]#CC(N)C(=O)NCS(C)(=O)=O	C	359.2